Computed enthalpies of isomers of C14H14O (gas phase, 298.15 K, ±0.03 eV)

isomer: ΔH relative to the lowest isomer listed (eV)
CC(C)c1ccc2cccc(C=O)c2c1: 0.000
O[C@H](Cc1ccccc1)c1ccccc1: 0.244
OCc1cccc2ccc(C3CC3)cc12: 0.950
COc1ccc(C2C=CC=CC=C2)cc1: 1.989
C=CO[C@H](/C=C\C#CC)c1ccccc1: 3.289